Computed conformers (isolated molecules, atoms numbered as in the SMILES, hydrogens last, ±0.1 kcal/mol)

**N/C=C/C=C/c1ccc(Cl)cc1**

| conformer | shape | ΔE (kcal/mol) |
| --- | --- | --- |
| 1 | H13-N1-C2-C3 -19°; C2-C3-C4-C5 -180°; C4-C5-C6-C7 -177° | 0.00 |
| 2 | H13-N1-C2-C3 -14°; C2-C3-C4-C5 31°; C4-C5-C6-C7 15° | 2.98 |

**N/C=C/C=C\c1ccc(Cl)cc1**

| conformer | shape | ΔE (kcal/mol) |
| --- | --- | --- |
| 1 | H13-N1-C2-C3 153°; C2-C3-C4-C5 -178°; C4-C5-C6-C7 40° | 0.00 |
| 2 | H13-N1-C2-C3 18°; C2-C3-C4-C5 178°; C4-C5-C6-C7 -38° | 0.09 |
| 3 | H13-N1-C2-C3 -17°; C2-C3-C4-C5 35°; C4-C5-C6-C7 42° | 3.86 |
| 4 | H13-N1-C2-C3 154°; C2-C3-C4-C5 35°; C4-C5-C6-C7 46° | 4.12 |

**N/C=C\C=C/c1ccc(Cl)cc1**

| conformer | shape | ΔE (kcal/mol) |
| --- | --- | --- |
| 1 | H13-N1-C2-C3 160°; C2-C3-C4-C5 -171°; C4-C5-C6-C7 -147° | 0.00 |
| 2 | H13-N1-C2-C3 -18°; C2-C3-C4-C5 -172°; C4-C5-C6-C7 36° | 0.12 |
| 3 | H13-N1-C2-C3 -21°; C2-C3-C4-C5 42°; C4-C5-C6-C7 -160° | 1.14 |